## Reaction thermochemistry, calculated (gas phase, 298.15 K, machine-learned potential, ±2 kJ/mol)

reaction: type; reaction enthalpy (kJ/mol); ΔG (kJ/mol)
COC(C)(O)CC(=O)O + C (methane) = CC (ethane) + COC(O)CC(=O)O: exchange of groups with methane; 30; 25
COC(C)(O)CC(=O)O + CN (methylamine) = CNC(=O)CC(C)(O)OC + O (water): condensation of the acid with methylamine; -35; -32
COC(C)(O)CC(=O)O + ClCl (chlorine) = COC(C)(O)C(Cl)C(=O)O + Cl (hydrogen chloride): chlorination of a saturated carbon; -101; -98
COC(C)(O)CC(=O)O = C=C(CC(=O)O)OC + O (water): loss of water; 78; 28
COC(C)(O)CC(=O)O + CO (methanol) = COC(=O)CC(C)(O)OC + O (water): esterification with methanol; -22; -16
COC(C)(O)CC(=O)O + ClCl (chlorine) = COC(O)(CCl)CC(=O)O + Cl (hydrogen chloride): chlorination of a saturated carbon; -113; -110
COC(C)(O)CC(=O)O = COC(C)=CC(=O)O + O (water): loss of water; 54; 4
COC(C)(O)CC(=O)O = COC(C)(C)O + O=C=O (carbon dioxide): loss of carbon dioxide; -22; -68
C=CC1CCCS1 + [H][H] (hydrogen) = CCC1CCCS1: hydrogenation of the C=C bond; -126; -90
C=CC1CCCS1 + O (water) = OCCC1CCCS1: addition of water to the C=C bond; -35; 12
C=CC1CCCS1 + Br (hydrogen bromide) = BrCCC1CCCS1: addition of hydrogen bromide to the C=C bond; -72; -26
C=CC1CCCS1 + BrBr (bromine) = BrCC(Br)C1CCCS1: addition of bromine to the C=C bond; -121; -71
C=CC1CCCS1 + Cl (hydrogen chloride) = CC(Cl)C1CCCS1: addition of hydrogen chloride to the C=C bond; -76; -30
C=CC1CCCS1 + Br (hydrogen bromide) = CC(Br)C1CCCS1: addition of hydrogen bromide to the C=C bond; -84; -38
C=CC1CCCS1 + Cl (hydrogen chloride) = ClCCC1CCCS1: addition of hydrogen chloride to the C=C bond; -62; -17
C=CC1CCCS1 + ClCl (chlorine) = C=CC1CCC(Cl)S1 + Cl (hydrogen chloride): chlorination of a saturated carbon; -127; -124
CSc1nc(C)c[nH]1 + O[N+](=O)[O-] (nitric acid) = CSc1nc(C)c([N+](=O)[O-])[nH]1 + O (water): nitration of the aromatic ring with nitric acid; -127; -121
CSc1nc(C)c[nH]1 + ClCl (chlorine) = CSc1nc(C)c(Cl)[nH]1 + Cl (hydrogen chloride): chlorination of the aromatic ring; -111; -110
CSc1nc(C)c[nH]1 + ClCl (chlorine) = Cc1c[nH]c(SCCl)n1 + Cl (hydrogen chloride): chlorination of a saturated carbon; -111; -107
CSc1nc(C)c[nH]1 + OO (hydrogen peroxide) = Cc1c[nH]c(S(C)=O)n1 + O (water): oxidation of the sulfur atom with hydrogen peroxide; -211; -204
CSc1nc(C)c[nH]1 + ClCl (chlorine) = CSc1nc(CCl)c[nH]1 + Cl (hydrogen chloride): chlorination of a saturated carbon; -113; -111
CN1CCC(C=O)CC1 + CO (methanol) = COC(O)C1CCN(C)CC1: addition of methanol to the carbonyl group; -49; 5
CN1CCC(C=O)CC1 + C (methane) = C=O (formaldehyde) + CC1CCN(C)CC1: exchange of groups with methane; 41; 38
CN1CCC(C=O)CC1 + NO (hydroxylamine) = CN1CCC(C=NO)CC1 + O (water): oxime formation; -55; -50
CN1CCC(C=O)CC1 + CN (methylamine) = CN=CC1CCN(C)CC1 + O (water): imine formation with methylamine; -21; -16
CN1CCC(C=O)CC1 + ClCl (chlorine) = CN1CCC(C=O)C(Cl)C1 + Cl (hydrogen chloride): chlorination of a saturated carbon; -127; -126
CN1CCC(C=O)CC1 + C#N (hydrogen cyanide) = CN1CCC(C(O)C#N)CC1: addition of hydrogen cyanide to the carbonyl group; -59; -13
CN1CCC(C=O)CC1 + ClCl (chlorine) = CN1CCC(Cl)(C=O)CC1 + Cl (hydrogen chloride): chlorination of a saturated carbon; -131; -127
CN1CCC(C=O)CC1 + OO (hydrogen peroxide) = CN1CCC(C(=O)O)CC1 + O (water): oxidation of the C(=O)-H group with hydrogen peroxide; -370; -364
O=P(O)(O)OC=CF + O (water) = O=P(O)(O)O (phosphoric acid) + OC=CF: hydrolysis of the phosphate; -15; -16
O=P(O)(O)OC=CF + Br (hydrogen bromide) = O=P(O)(O)OCC(F)Br: addition of hydrogen bromide to the C=C bond; -82; -34
O=P(O)(O)OC=CF + Cl (hydrogen chloride) = O=P(O)(O)OC(Cl)CF: addition of hydrogen chloride to the C=C bond; -76; -26
O=P(O)(O)OC=CF + BrBr (bromine) = O=P(O)(O)OC(Br)C(F)Br: addition of bromine to the C=C bond; -113; -62
O=P(O)(O)OC=CF + O (water) = O=P(O)(O)OCC(O)F: addition of water to the C=C bond; -103; -50
O=P(O)(O)OC=CF + [H][H] (hydrogen) = O=P(O)(O)OCCF: hydrogenation of the C=C bond; -140; -99
O=P(O)(O)OC=CF + Br (hydrogen bromide) = O=P(O)(O)OC(Br)CF: addition of hydrogen bromide to the C=C bond; -81; -31
O=P(O)(O)OC=CF + O (water) = O=P(O)(O)OC(O)CF: addition of water to the C=C bond; -85; -30
C=NCCC#N + ClCl (chlorine) = C=NCC(Cl)C#N + Cl (hydrogen chloride): chlorination of a saturated carbon; -98; -96
C=NCCC#N + ClCl (chlorine) = C=NC(Cl)CC#N + Cl (hydrogen chloride): chlorination of a saturated carbon; -128; -125
C=NCCC#N + C (methane) = C=NCC + CC#N (acetonitrile): exchange of groups with methane; 7; 3
C=NCCC#N + C (methane) = C#N (hydrogen cyanide) + C=NCCC: exchange of groups with methane; 40; 39
C=NCCC#N + [H][H] (hydrogen) = CNCCC#N: hydrogenation of the C=N bond; -100; -64
C=NCCC#N + O (water) = C=NCCC(N)=O: addition of water to the C≡N bond; -78; -30
O=C(O)CCSCCO + C (methane) = CCSCCC(=O)O + CO (methanol): exchange of groups with methane; 30; 23
O=C(O)CCSCCO + ClCl (chlorine) = O=C(O)C(Cl)CSCCO + Cl (hydrogen chloride): chlorination of a saturated carbon; -109; -105
O=C(O)CCSCCO = O=CCSCCC(=O)O + [H][H] (hydrogen): loss of hydrogen from the alcohol; 74; 38
O=C(O)CCSCCO + ClCl (chlorine) = O=C(O)CCSC(Cl)CO + Cl (hydrogen chloride): chlorination of a saturated carbon; -123; -118
O=C(O)CCSCCO = C=CSCCC(=O)O + O (water): loss of water; 37; -10
O=C(O)CCSCCO + CN (methylamine) = CNC(=O)CCSCCO + O (water): condensation of the acid with methylamine; -29; -19
O=C(O)CCSCCO = CCSCCO + O=C=O (carbon dioxide): loss of carbon dioxide; -30; -75
O=C(O)CCSCCO + OO (hydrogen peroxide) = O=C(O)CCS(=O)CCO + O (water): oxidation of the sulfur atom with hydrogen peroxide; -225; -216
NN1CCN(Cl)CC1 + ClCl (chlorine) = NN1CCN(Cl)CC1Cl + Cl (hydrogen chloride): chlorination of a saturated carbon; -141; -138
NN1CCN(Cl)CC1 + ClCl (chlorine) = NN1CCN(Cl)C(Cl)C1 + Cl (hydrogen chloride): chlorination of a saturated carbon; -113; -110
C=CC=COC(C)=O + ClCl (chlorine) = C=CC=COC(=O)CCl + Cl (hydrogen chloride): chlorination of a saturated carbon; -94; -91
C=CC=COC(C)=O + O (water) = CC(=O)OC=CC(C)O: addition of water to the C=C bond; -34; 12
C=CC=COC(C)=O + C=CC=C (1,3-butadiene) = CC(=O)OC=CC1CC=CCC1: Diels-Alder reaction with 1,3-butadiene; -149; -88
C=CC=COC(C)=O + [H][H] (hydrogen) = CCC=COC(C)=O: hydrogenation of the C=C bond; -110; -75
C=CC=COC(C)=O + C=C (ethylene) = CC(=O)OC1C=CCCC1: Diels-Alder reaction with ethylene; -172; -113
C=CC=COC(C)=O + BrBr (bromine) = CC(=O)OC=CC(Br)CBr: addition of bromine to the C=C bond; -105; -57
C=CC=COC(C)=O + O (water) = C=CC(O)COC(C)=O: addition of water to the C=C bond; -28; 23
C=CC=COC(C)=O + Cl (hydrogen chloride) = CC(=O)OC=CCCCl: addition of hydrogen chloride to the C=C bond; -45; -2
C#CC(CN)CO + C (methane) = C#CCCN + CCO (ethanol): exchange of groups with methane; 23; 10
C#CC(CN)CO + C (methane) = C#CC(C)CN + CO (methanol): exchange of groups with methane; 29; 18
C#CC(CN)CO + ClCl (chlorine) = C#CC(Cl)(CN)CO + Cl (hydrogen chloride): chlorination of a saturated carbon; -121; -118
C#CC(CN)CO = C#CC(C=O)CN + [H][H] (hydrogen): loss of hydrogen from the alcohol; 82; 43
C#CC(CN)CO + ClCl (chlorine) = C#CC(CO)C(N)Cl + Cl (hydrogen chloride): chlorination of a saturated carbon; -142; -140
C#CC(CN)CO + [H][H] (hydrogen) = C=CC(CN)CO: hydrogenation of the C#C bond to C=C; -168; -132
C#CC(CN)CO = C#CC(=C)CN + O (water): loss of water; 32; -18
ClC1CCCCNC1 = C1=CCNCCC1 + Cl (hydrogen chloride): loss of hydrogen chloride; 67; 22
ClC1CCCCNC1 + ClCl (chlorine) = ClC1CCC(Cl)CNC1 + Cl (hydrogen chloride): chlorination of a saturated carbon; -135; -132
ClC1CCCCNC1 + ClCl (chlorine) = ClC1CCCCNC1Cl + Cl (hydrogen chloride): chlorination of a saturated carbon; -142; -139
ClC1CCCCNC1 + O (water) = OC1CCCCNC1 + Cl (hydrogen chloride): exchange of chlorine for hydroxyl; 14; 18
ClC1CCCCNC1 = C1=CNCCCC1 + Cl (hydrogen chloride): loss of hydrogen chloride; 42; -5
O=S(=O)(O)CC1CO1 + O (water) = O=S(=O)(O)CC(O)CO: opening of the epoxide with water; -112; -64
O=S(=O)(O)CC1CO1 + ClCl (chlorine) = O=S(=O)(O)CC1(Cl)CO1 + Cl (hydrogen chloride): chlorination of a saturated carbon; -115; -115
O=S(=O)(O)CC1CO1 + ClCl (chlorine) = O=S(=O)(O)C(Cl)C1CO1 + Cl (hydrogen chloride): chlorination of a saturated carbon; -95; -93
O=S(=O)(O)CC1CO1 + C (methane) = CC1CO1 (methyloxirane) + CS(=O)(=O)O: exchange of groups with methane; 16; 2